## Computed enthalpies of isomers (isolated molecules, 298.15 K)

### C7H12N2O2 (±0.02 eV)

isomer	ΔH relative to the lowest isomer listed (eV)
NC(=O)C1CCN(C=O)CC1	0.000
COc1noc(C(C)(C)C)n1	1.994
NC(=O)CNC(=O)CC1CC1	0.707

### C15H24N2 (±0.012 eV)

isomer	ΔH relative to the lowest isomer listed (eV)
C[C@H](n1ccnc1)[C@]12CCCCC[C@H]1CCC2	0.000
C[C@H](n1ccnc1)[C@@]12CCCCC[C@@H]1CCC2	0.005
C[C@H](n1ccnc1)[C@@]12CCCCC[C@H]1CCC2	0.113
C[C@H](n1ccnc1)[C@]12CCCCC[C@@H]1CCC2	0.093

### C12H13F3O (±0.03 eV)

isomer	ΔH relative to the lowest isomer listed (eV)
O=CC[C@H](Cc1ccccc1)CC(F)(F)F	0.224
CC(C)c1cccc(C(=O)CC(F)(F)F)c1	0.000
C=C(C)COCc1ccc(C(F)(F)F)cc1	1.153
CC[C@H](O)/C=C/c1ccc(C(F)(F)F)cc1	0.626

### C11H15N3 (±0.03 eV)

isomer	ΔH relative to the lowest isomer listed (eV)
CN(C)c1cc2cccc(CN)c2[nH]1	0.000
CN(C)c1c[nH]c2cc(CN)ccc12	0.337
CN(C)c1ccc2c(CN)c[nH]c2c1	0.281

### C8H13NS (±0.009 eV)

isomer	ΔH relative to the lowest isomer listed (eV)
C1C[C@]23SCC[C@@H]2C[C@@H]3N1	1.014
C1C[C@]23SCC[C@@H]2C[C@H]3N1	3.715
C1C[C@]23SCC[C@H]2C[C@@H]3N1	0.000
C1C[C@]23SCC[C@H]2C[C@H]3N1	1.142

### C12H11BrN4O2S (±0.013 eV)

isomer	ΔH relative to the lowest isomer listed (eV)
N#C[C@]1(NC(=O)[C@@H]2CCc3nccnc3O2)C[C@@]1(S)Br	0.043
N#C[C@]1(NC(=O)[C@@H]2CCc3nccnc3O2)C[C@]1(S)Br	0.028
N#C[C@]1(NC(=O)[C@H]2CCc3nccnc3O2)C[C@@]1(S)Br	0.035
N#C[C@]1(NC(=O)[C@H]2CCc3nccnc3O2)C[C@]1(S)Br	0.000

### C15H20N6O2 (±0.04 eV)

isomer	ΔH relative to the lowest isomer listed (eV)
C[C@H]([C@@H]1CN[C@H](/C=N\c2cccc(CO)c2)OC1)n1cnnn1	1.042
CN(C)c1cncc2c1NCN(C(=O)Nc1ccon1)CCC2	0.000

### C12H20N6O4S (±0.014 eV)

isomer	ΔH relative to the lowest isomer listed (eV)
C=C[C@H](NS(=O)(=O)c1ccnn1C(=O)OC)[C@@H]1CN[C@@H](N)NC1	0.063
C=C[C@H](NS(=O)(=O)c1ccnn1C(=O)OC)[C@@H]1CN[C@H](N)NC1	0.000